Geometry, calculated (gas phase, Å, at the energy minimum):

22
C7H14Si
C -2.031 -0.995 -0.051
H 2.817 0.264 2.036
Si 2.339 0.535 0.663
C 0.305 0.937 -1.792
C -0.404 0.319 1.320
H -1.565 -1.222 -2.076
H -0.247 1.726 -1.280
H -0.036 0.458 2.338
H 3.334 0.016 -0.300
H 1.341 1.259 -1.901
C -1.654 -0.552 1.332
H 0.843 -1.107 -1.551
H 0.824 -1.336 0.776
H -3.026 -1.400 -0.193
H -0.658 1.312 0.939
H 2.239 2.000 0.492
C 0.678 -0.305 0.429
C -1.209 -0.910 -1.100
H -1.486 -1.432 1.962
H -2.489 -0.013 1.784
H -0.118 0.835 -2.792
C 0.200 -0.388 -1.033
SMILES: C[C@@H]1C=CCC[C@@H]1[SiH3]

30
C14H15N
C 0.366 -0.796 0.002
H 1.727 -1.002 -1.641
C -1.538 0.799 -1.809
H -0.400 4.523 0.401
H -0.881 1.254 -2.551
H -0.982 -0.950 1.672
H 0.955 1.026 -0.899
C 0.303 0.707 -0.078
H 1.106 3.353 1.989
C 0.945 2.870 1.024
C 0.563 -5.019 0.244
C -0.274 3.448 0.368
C 1.158 -1.526 -0.884
H 1.774 0.927 1.492
C -1.112 1.208 -0.402
C 0.816 1.363 1.206
N 0.616 -6.175 0.313
C -0.361 -1.492 0.972
C -0.302 -2.875 1.056
C 1.230 -2.911 -0.813
H 1.846 -3.467 -1.504
H 0.113 1.155 2.017
H -1.808 0.745 0.307
C -1.197 2.702 -0.241
H 1.829 3.100 0.420
C 0.497 -3.589 0.160
H -0.867 -3.405 1.808
H -1.499 -0.282 -1.934
H -2.556 1.128 -2.016
H -2.065 3.184 -0.677
SMILES: C[C@@H]1C=CCC[C@H]1c1ccc(C#N)cc1

28
C12H15N
H 1.367 -0.304 -2.078
C -1.673 -0.817 -1.559
C -0.495 0.065 1.710
H 0.182 -0.116 3.751
H -2.409 2.854 -2.114
H 3.342 0.030 1.069
C -2.187 1.809 -1.942
H 2.086 -1.562 -1.064
H 1.326 1.238 -0.130
H -1.541 -0.207 1.858
H -0.802 2.210 -0.363
C -0.035 -0.359 0.313
N -2.831 0.938 -2.725
C 1.837 -0.429 2.446
H 2.982 -0.080 -1.401
C 0.382 -0.572 2.780
C 1.386 0.157 0.045
C -1.003 0.092 -0.747
H 0.132 -1.632 2.887
H -1.503 -1.879 -1.449
C 1.989 -0.484 -1.202
C 2.275 -0.079 1.235
C -2.565 -0.353 -2.520
H -0.431 1.153 1.789
H -3.090 -1.053 -3.157
H 0.003 -1.454 0.289
H 2.555 -0.611 3.237
C -1.280 1.443 -0.957
SMILES: C[C@@H]1C=CCC[C@H]1c1ccncc1

25
C9H14O2
H -1.101 2.449 -0.530
O 3.612 1.695 -0.532
H -1.888 1.806 0.910
C 0.058 -2.301 0.215
H 1.597 0.513 -1.416
H 0.256 0.637 1.314
C 1.356 1.003 -0.472
C 0.326 0.194 0.314
H -2.671 1.668 -0.664
H -1.521 -2.427 -1.217
H -2.032 -0.733 1.266
C -1.053 0.269 -0.353
H 0.971 1.993 -0.729
C -1.953 -0.841 0.180
C -1.710 1.628 -0.152
H 0.502 -3.285 0.303
C 0.809 -1.226 0.455
H -1.951 -2.992 0.379
H -2.959 -0.728 -0.227
H 4.380 1.848 0.032
H -0.914 0.096 -1.428
C 2.635 1.236 0.281
O 2.806 1.071 1.461
C -1.394 -2.217 -0.150
H 1.841 -1.356 0.761
SMILES: C[C@@H]1CCC=C[C@H]1CC(=O)O